## Electron affinities of radicals (calculated, isolated molecules, 298.15 K, ±0.6 kcal/mol)

| radical | anion | electron affinity (kcal/mol) |
| --- | --- | --- |
| [O]B(O)COc1cccnc1[N+](=O)[O-] | O=[N+]([O-])c1ncccc1OCB([O-])O | 91.8 |